**Heats of reaction (computed, gas phase, 298.15 K, machine-learned potential, ±0.04 eV)**

| reaction | ΔH (eV) | Gibbs energy of reaction (eV) | log10 K |
| --- | --- | --- | --- |
| O=C1CC(Cc2ccccc2)CN1C(F)(F)F + ClCl (chlorine) → O=C1C(Cl)C(Cc2ccccc2)CN1C(F)(F)F + Cl (hydrogen chloride) | -1.143 | -1.110 | 18.8 |
| O=C1CC(Cc2ccccc2)CN1C(F)(F)F + ClCl (chlorine) → O=C1CC(Cc2ccccc2Cl)CN1C(F)(F)F + Cl (hydrogen chloride) | -1.307 | -1.265 | 21.4 |
| O=C1CC(Cc2ccccc2)CN1CO → O=CN1CC(Cc2ccccc2)CC1=O + [H][H] (hydrogen) | 0.382 | -0.020 | 0.3 |
| O=C1CC(Cc2ccccc2)CN1CO + ClCl (chlorine) → O=C1CC(C(Cl)c2ccccc2)CN1CO + Cl (hydrogen chloride) | -1.289 | -1.303 | 22.0 |
| O=C1CC(Cc2ccccc2)CN1F + ClCl (chlorine) → O=C1CC(C(Cl)c2ccccc2)CN1F + Cl (hydrogen chloride) | -1.277 | -1.249 | 21.1 |
| O=C1CC(Cc2ccccc2)CN1F + ClCl (chlorine) → O=C1CC(Cc2ccccc2Cl)CN1F + Cl (hydrogen chloride) | -1.298 | -1.259 | 21.3 |